Geometry, computed (gas phase, Å, at the energy minimum):

41
C12H23NO3S2
H 1.204 -3.926 0.655
H -2.181 -1.395 1.529
C 1.668 -1.410 -0.362
H -0.243 2.375 -3.715
C 0.253 2.360 -2.750
H -0.134 -4.396 1.693
H 3.363 -0.350 -1.194
H -2.772 4.543 -0.401
H -0.773 -0.168 -0.849
H -1.737 -2.154 -0.838
C 1.759 1.060 -0.933
H 1.055 -3.228 2.272
O -0.753 2.418 -1.762
S 1.231 0.848 -2.665
O -0.937 3.151 1.916
H -0.347 -3.181 -1.202
H 2.996 0.059 0.475
C -0.375 -2.424 0.845
C 0.495 -3.557 1.395
S -1.529 3.007 0.622
H 0.913 3.229 -2.656
C -1.067 -2.909 -0.430
C -0.314 0.040 0.119
H 0.929 -0.905 1.571
H -1.810 5.191 0.826
N -1.886 4.514 0.082
C -0.191 2.533 -0.479
H 0.965 1.534 0.981
H 1.288 -1.692 -1.346
H 2.408 1.940 -0.905
H -0.994 -1.699 2.800
H 0.490 3.394 -0.443
H -1.123 0.246 0.816
H -1.977 -3.021 2.166
O -2.653 2.160 0.398
H -1.663 -3.796 -0.210
H 2.289 -2.233 -0.009
C 0.498 -1.169 0.594
C 0.557 1.287 -0.005
C 2.545 -0.169 -0.495
C -1.444 -2.109 1.894

Structure: CC(C)(C)[C@H]1CC[C@H]2SCO[C@@H](S(N)(=O)=O)[C@H]2C1

21
C5H8F3NO4
O -0.131 -0.199 1.097
F 1.071 2.381 0.674
H 1.819 -2.874 -0.455
C 1.099 -2.297 0.114
H -2.151 0.189 1.398
C -0.099 -0.264 -0.262
H -1.086 1.627 1.415
C -1.175 0.577 1.684
N -1.490 -0.879 -0.747
H -1.047 0.470 2.755
F 1.416 2.910 -1.382
C 1.255 1.871 -0.552
C 0.073 1.048 -1.013
H 1.516 -2.019 1.077
O -1.991 -0.428 -1.762
F 2.400 1.196 -0.531
O 0.863 -1.127 -0.683
H -0.813 1.670 -0.924
H 0.184 -2.867 0.252
H 0.214 0.820 -2.065
O -1.927 -1.807 -0.090

Structure: COC(CC(F)(F)F)(OC)[N+](=O)[O-]